Geometry (computed, gas phase, Å, at the energy minimum)

24
C8H14ClN
C 0.17 2.14 -0.03
H 1.25 2.04 -0.14
H 0.62 -1.78 -3.01
Cl -1.66 -2.01 2.88
H 1.72 0.49 -2.82
H -1.99 2.01 1.45
C 1.62 -0.11 -1.93
H -0.27 2.30 -1.03
C 0.07 -1.38 0.86
C 0.23 -0.33 -1.38
H 0.23 -2.34 0.40
H 2.41 -0.01 -1.21
H -2.18 0.25 1.42
H -0.00 -0.34 2.71
C -1.80 1.10 0.87
N -0.37 0.97 0.65
C 0.97 -1.46 -2.04
H 1.36 -2.24 -1.42
H 0.68 -1.98 2.82
H -0.57 0.11 -1.97
C -0.01 -0.29 0.08
C -0.06 -1.35 2.33
H -2.36 1.18 -0.08
H -0.04 3.01 0.58
SMILES: CN(C)/C(=C\CCl)C1CC1

23
C7H12N2O2
H -0.17 0.85 2.83
H -0.50 -0.72 2.09
N 1.65 1.44 -1.53
H -0.39 -3.15 0.82
H -1.18 -2.97 -1.57
O 2.17 1.87 -0.50
H -1.04 2.72 1.27
H 1.14 -2.26 0.36
O 2.00 1.78 -2.66
H -0.30 2.65 -0.34
C -0.05 0.09 -0.32
N -0.26 0.88 0.75
H 0.53 -0.09 -2.37
C -0.20 2.32 0.69
C -0.71 0.34 2.02
H 0.39 -2.15 -2.01
H -1.78 0.51 2.17
C -0.36 -2.34 -1.26
H 0.74 2.72 1.09
C -0.71 -1.24 -0.29
H -1.74 -1.22 0.05
C 0.65 0.43 -1.45
C 0.10 -2.44 0.16
SMILES: CN(C)/C(=C\[N+](=O)[O-])C1CC1

24
C7H15NSi
H -0.85 1.79 1.79
H -1.86 -0.20 2.75
H -1.90 1.79 0.36
C -1.22 -0.80 0.10
H -0.72 3.07 0.58
H 1.77 1.53 1.18
H 1.15 -2.37 -2.62
H 2.11 1.24 -0.53
H 0.26 -2.77 -1.08
C -0.90 2.01 0.72
C -0.17 -0.06 -0.35
N 0.07 1.27 -0.06
H -3.04 -1.96 1.66
H 2.01 -1.63 0.26
C 0.92 -2.09 -1.60
C 0.82 -0.63 -1.32
H -3.57 0.31 1.17
C 1.43 1.73 0.15
H 1.04 0.03 -2.15
C 1.99 -1.43 -0.80
H -1.32 -1.75 -0.40
Si -2.45 -0.62 1.46
H 1.47 2.81 -0.02
H 2.96 -1.27 -1.26
SMILES: CN(C)/C(=C\[SiH3])C1CC1

33
C10H21NSi
H 1.45 -1.75 -2.10
H 0.33 -4.19 1.16
C 0.40 -3.16 1.49
H 2.00 1.60 1.89
N 0.23 2.14 0.93
C -0.09 0.72 -2.27
H -1.56 2.72 1.90
H 2.54 -2.20 -0.78
H 0.58 1.61 2.96
C -1.46 -2.27 -0.73
H 0.97 0.51 -2.21
H -1.48 3.08 0.17
H -0.62 0.17 -3.03
H -1.37 2.52 -2.49
C -0.80 1.00 -0.97
H -1.58 -3.33 -0.96
C 1.54 -2.37 -1.20
H -0.54 4.04 1.31
H 0.23 2.83 -1.68
H -0.37 -2.99 2.24
H -1.59 -1.71 -1.66
C -0.53 2.11 -1.95
H -1.82 0.65 -0.92
C 1.06 2.11 2.11
H 1.48 -3.41 -1.51
C -0.03 0.91 0.31
H 1.29 3.14 2.40
C -0.90 3.04 1.08
H 1.37 -3.03 1.98
C 0.41 -0.28 0.79
Si 0.21 -1.97 0.06
H -2.27 -1.98 -0.05
H 0.91 -0.26 1.75
SMILES: CN(C)/C(=C/[Si](C)(C)C)C1CC1

32
C14H16N2
C 0.09 -2.05 0.88
H 0.69 1.44 -1.35
N -0.06 -0.79 -2.49
H 0.72 -3.03 -1.01
H -1.81 -1.51 -0.11
H 1.49 0.49 -3.03
H 1.06 -1.61 1.02
H -1.51 0.20 1.41
C -0.69 0.84 1.69
H 2.03 2.37 0.40
H -0.12 1.10 -3.46
C -0.74 -1.53 -0.27
H -0.87 -1.92 -4.04
C -0.19 -0.45 -1.14
H -1.52 -2.29 -2.44
C 1.29 2.07 1.13
C 0.42 2.17 3.36
C 0.25 0.74 -0.66
H -2.03 -0.81 -3.29
C 0.27 1.19 0.73
C 0.50 0.20 -3.38
C -0.12 -2.91 -0.34
C 0.50 2.67 4.71
H -0.43 -2.32 1.78
H 2.17 3.23 2.71
C 1.37 2.56 2.42
H 0.60 -0.24 -4.37
H -0.78 -3.76 -0.26
N 0.56 3.06 5.79
C -1.19 -1.49 -3.09
C -0.62 1.32 2.99
H -1.37 1.04 3.72
SMILES: CN(C)/C(=C/c1ccc(C#N)cc1)C1CC1